**Electron affinities of radicals, computed (gas phase, 298.15 K, ±2 kJ/mol)**

radical: anion | electron affinity (kJ/mol)
- [C]#CC(CC(F)F)=NO: [C-]#CC(CC(F)F)=NO | 365
- C#CC(CC(F)F)=N[O]: C#CC(CC(F)F)=N[O-] | 238